# Bond dissociation enthalpies, computed (gas phase, 298.15 K, some bonds left out, machine-learned potential, ±2 kJ/mol)

## CN(C)C1CCCC([N+](=O)[O-])O1

bond: radicals formed; bond dissociation enthalpy (kJ/mol)
C-H: CN(C)C1[CH]CCC([N+](=O)[O-])O1 + [H]; 417.4
C-H: CN(C)C1C[CH]CC([N+](=O)[O-])O1 + [H]; 417.1
C-H: CN(C)[C]1CCCC([N+](=O)[O-])O1 + [H]; 395.6
C-H: [CH2]N(C)C1CCCC([N+](=O)[O-])O1 + [H]; 394.8
C-N: C[N]C + O=[N+]([O-])C1CCC[CH]O1; 348.6
C-N: [CH3] + C[N]C1CCCC([N+](=O)[O-])O1; 338.5
C-N: CN(C)C1CCC[CH]O1 + O=[N+][O-]; 253.8

## C=Cc1nc(O)co1

C-C: [CH]=C + Oc1co[c]n1; 526.9
C-H: C=Cc1nc(O)[c]o1 + [H]; 505.9
C-O: C=Cc1n[c]co1 + [OH]; 493.4
C-H: [CH]=Cc1nc(O)co1 + [H]; 472.9
C-H: C=[C]c1nc(O)co1 + [H]; 444.2
O-H: C=Cc1nc([O])co1 + [H]; 345.4

## CCC(C)c1ccc([N+](=O)[O-])cc1

C-H: CCC(C)c1c[c]c([N+](=O)[O-])cc1 + [H]; 482.1
C-H: CCC(C)c1[c]cc([N+](=O)[O-])cc1 + [H]; 471.6
C-C: C[CH]CC + O=[N+]([O-])c1cc[c]cc1; 429.4
C-H: [CH2]CC(C)c1ccc([N+](=O)[O-])cc1 + [H]; 426.6
C-H: [CH2]C(CC)c1ccc([N+](=O)[O-])cc1 + [H]; 425.4
C-H: C[CH]C(C)c1ccc([N+](=O)[O-])cc1 + [H]; 413.8
C-C: [CH3] + [CH2]C(C)c1ccc([N+](=O)[O-])cc1; 377.0
C-H: CC[C](C)c1ccc([N+](=O)[O-])cc1 + [H]; 360.3
C-C: CC[CH]c1ccc([N+](=O)[O-])cc1 + [CH3]; 319.8
C-C: [CH2]C + C[CH]c1ccc([N+](=O)[O-])cc1; 314.8
C-N: CCC(C)c1cc[c]cc1 + O=[N+][O-]; 311.6

## Cc1cccc(-c2ccc(C#N)cc2)c1

C-C: Cc1cccc(-c2cc[c]cc2)c1 + [C]#N; 562.1
C-C: Cc1c[c]ccc1 + N#Cc1cc[c]cc1; 496.6
C-H: Cc1cccc(-c2c[c]c(C#N)cc2)c1 + [H]; 478.4
C-H: Cc1cccc(-c2[c]cc(C#N)cc2)c1 + [H]; 473.2
C-H: Cc1[c]ccc(-c2ccc(C#N)cc2)c1 + [H]; 472.6
C-H: Cc1cc[c]c(-c2ccc(C#N)cc2)c1 + [H]; 472.3
C-H: Cc1c[c]cc(-c2ccc(C#N)cc2)c1 + [H]; 471.6
C-H: Cc1[c]c(-c2ccc(C#N)cc2)ccc1 + [H]; 470.5
C-C: [CH3] + N#Cc1ccc(-c2c[c]ccc2)cc1; 433.2
C-H: [CH2]c1cccc(-c2ccc(C#N)cc2)c1 + [H]; 375.9

## CC(=O)NC#CCc1ccncc1

C-N: CC([NH])=O + [C]#CCc1ccncc1; 524.9
C-H: CC(=O)NC#CCc1[c]cncc1 + [H]; 475.0
C-H: CC(=O)NC#CCc1c[c]ncc1 + [H]; 447.3
C-C: [C]#CNC(C)=O + [CH2]c1ccncc1; 421.1
C-H: [CH2]C(=O)NC#CCc1ccncc1 + [H]; 411.1
N-H: CC(=O)[N]C#CCc1ccncc1 + [H]; 385.0
C-C: [CH3] + O=[C]NC#CCc1ccncc1; 380.8
C-C: [CH2]C#CNC(C)=O + [c]1ccncc1; 371.2
C-N: C[C]=O + [NH]C#CCc1ccncc1; 327.9
C-H: CC(=O)NC#C[CH]c1ccncc1 + [H]; 325.6

## Nc1ccc(CC(O)(O)C2CO2)cc1

C-H: Nc1[c]cc(CC(O)(O)C2CO2)cc1 + [H]; 473.3
C-H: Nc1c[c]c(CC(O)(O)C2CO2)cc1 + [H]; 471.1
O-H: Nc1ccc(CC([O])(O)C2CO2)cc1 + [H]; 451.3
C-C: Nc1cc[c]cc1 + [CH2]C(O)(O)C1CO1; 444.4
C-H: Nc1ccc(CC(O)(O)[C]2CO2)cc1 + [H]; 441.2
C-H: Nc1ccc(CC(O)(O)C2[CH]O2)cc1 + [H]; 438.6
C-N: [NH2] + OC(O)(Cc1cc[c]cc1)C1CO1; 436.4
C-O: Nc1ccc(C[C](O)C2CO2)cc1 + [OH]; 411.3
C-C: Nc1ccc(C[C](O)O)cc1 + [CH]1CO1; 399.7
N-H: [NH]c1ccc(CC(O)(O)C2CO2)cc1 + [H]; 379.8
C-H: Nc1ccc([CH]C(O)(O)C2CO2)cc1 + [H]; 376.0
C-C: [CH2]c1ccc(N)cc1 + O[C](O)C1CO1; 320.8

## NC=CC(F)C=O

C-H: NC=[C]C(F)C=O + [H]; 476.2
C-H: N[C]=CC(F)C=O + [H]; 448.9
C-N: [NH2] + [CH]=CC(F)C=O; 443.5
C-C: [CH]=CN + O=C[CH]F; 401.2
N-H: [NH]C=CC(F)C=O + [H]; 382.8
C-H: NC=CC(F)[C]=O + [H]; 378.1
C-F: NC=C[CH]C=O + [F]; 349.5
C-H: NC=C[C](F)C=O + [H]; 297.6
C-C: NC=C[CH]F + [CH]=O; 286.7

## CC(=O)NCCC(C)C(=O)O

C-O: CC(=O)NCCC(C)[C]=O + [OH]; 456.9
O-H: CC(=O)NCCC(C)C([O])=O + [H]; 454.9
N-H: CC(=O)[N]CCC(C)C(=O)O + [H]; 453.7
C-H: [CH2]C(CCNC(C)=O)C(=O)O + [H]; 428.3
C-H: [CH2]C(=O)NCCC(C)C(=O)O + [H]; 417.6
C-H: CC(=O)NC[CH]C(C)C(=O)O + [H]; 408.3
C-N: CC([NH])=O + [CH2]CC(C)C(=O)O; 406.7
C-N: C[C]=O + CC(CC[NH])C(=O)O; 404.6
C-H: CC(=O)N[CH]CC(C)C(=O)O + [H]; 397.5
C-C: C[CH]CCNC(C)=O + O=[C]O; 387.1
C-H: C[C](CCNC(C)=O)C(=O)O + [H]; 372.8
C-C: [CH3] + CC(CCN[C]=O)C(=O)O; 371.7
C-C: [CH2]NC(C)=O + [CH2]C(C)C(=O)O; 356.3
C-C: [CH2]CNC(C)=O + C[CH]C(=O)O; 350.8
C-C: CC(=O)NCC[CH]C(=O)O + [CH3]; 346.5